Distorted molecules, calculated positions (Å) and forces (eV/Å, ±0.009). Atoms in the order of the SMILES, hydrogens last

C=CCCC(=O)/C=C(\O)OC(C)=O

Energy above the relaxed shape: 2.145 eV

atom,x (Å),y (Å),z (Å),Fx (eV/Å),Fy (eV/Å),Fz (eV/Å)
C1,1.675,-2.756,-1.713,3.057,0.820,-0.156
C2,0.436,-2.452,-2.041,0.246,-1.067,0.851
C3,-0.708,-2.900,-1.264,-3.239,-0.524,-0.304
C4,-1.526,-1.693,-0.620,2.298,-1.925,0.665
C5,-0.586,-1.073,0.458,-4.152,2.600,-3.391
O6,-0.061,-1.740,1.257,2.985,-3.816,3.915
C7,-0.524,0.352,0.508,-2.965,0.716,-4.397
C8,0.180,0.998,1.388,1.965,0.900,1.799
O9,0.806,0.372,2.350,0.243,-1.194,0.141
O10,0.494,2.332,1.444,2.047,-3.331,3.111
C11,-0.067,3.282,0.841,-0.940,5.553,-2.245
C12,0.502,4.708,1.238,3.364,-9.335,5.766
O13,-0.867,3.192,-0.035,-1.364,-0.551,-0.939
H14,2.541,-2.270,-2.333,-1.601,-1.283,1.286
H15,1.948,-3.337,-0.796,-0.318,0.595,-1.018
H16,0.267,-1.924,-2.906,-0.400,1.353,-1.810
H17,-1.495,-3.514,-1.887,1.603,1.090,0.922
H18,-0.355,-3.547,-0.478,-0.119,-0.208,0.396
H19,-1.769,-0.985,-1.361,-0.412,0.855,-0.805
H20,-2.421,-2.136,-0.184,0.052,0.365,0.278
H21,-1.088,0.889,-0.288,0.804,-0.338,0.933
H22,0.630,-0.640,2.148,0.176,1.339,0.336
H23,0.050,5.411,0.842,-3.934,6.402,-4.197
H24,0.364,4.730,2.350,0.155,0.282,-0.781
H25,1.561,4.572,1.110,0.447,0.705,-0.356

Bond to hydrogen, length, relaxed length, force on H away from its neighbour:
C1–H14 1.171 1.080 -2.398
C1–H15 1.119 1.082 -1.220
C2–H16 1.027 1.086 2.285
C3–H17 1.177 1.091 -2.129
C3–H18 1.078 1.089 0.375
C4–H19 1.053 1.090 1.236
C4–H20 1.090 1.093 -0.080
C7–H21 1.114 1.072 -1.237
O9–H22 1.047 1.017 -1.389
C12–H23 0.925 1.085 8.586
C12–H24 1.121 1.087 -0.788
C12–H25 1.075 1.087 0.393

C[C@@H]1O[C@@H]1[C@H]1CO1

Energy above the relaxed shape: 5.845 eV

atom,x (Å),y (Å),z (Å),Fx (eV/Å),Fy (eV/Å),Fz (eV/Å)
C1,0.535,-0.081,-1.997,-0.419,1.082,-3.977
C2,1.000,0.726,-0.798,-0.163,3.726,-7.171
O3,1.726,0.066,0.126,1.863,1.221,1.785
C4,0.505,0.801,0.441,-4.088,-11.038,1.027
C5,-0.549,-0.478,0.953,6.509,0.035,-15.981
C6,-1.110,-0.573,2.061,-1.966,-5.001,18.688
O7,-1.914,-0.163,1.175,-4.143,3.068,-4.112
H8,1.361,-0.135,-2.850,-1.326,0.777,1.845
H9,-0.391,0.441,-2.546,1.972,-1.010,1.321
H10,0.319,-1.154,-1.989,-0.234,0.297,1.247
H11,1.149,1.978,-1.104,0.899,-3.423,0.208
H12,0.314,1.392,1.142,-0.072,6.111,5.164
H13,-0.552,-1.421,0.075,0.649,2.597,2.993
H14,-1.389,-1.635,2.596,0.820,2.056,-1.398
H15,-0.847,0.082,2.988,-0.298,-0.500,-1.641

Bond to hydrogen, length, relaxed length, force on H away from its neighbour:
C1–H8 1.189 1.088 -2.281
C1–H9 1.196 1.091 -2.573
C1–H10 1.095 1.086 -0.236
C2–H11 1.297 1.085 -3.249
C4–H12 0.937 1.085 7.736
C5–H13 1.288 1.082 -3.942
C6–H14 1.221 1.082 -2.587
C6–H15 1.165 1.083 -1.654

C/C(=C\C(C)C)C(C)(C)C

Energy above the relaxed shape: 0.589 eV

atom,x (Å),y (Å),z (Å),Fx (eV/Å),Fy (eV/Å),Fz (eV/Å)
C1,-0.684,-1.068,-1.493,0.948,0.392,2.391
C2,-0.079,-0.047,-0.471,0.260,-0.607,-3.704
C3,-0.223,-0.194,0.809,-0.706,-0.263,2.571
C4,-0.999,-1.264,1.544,1.911,-1.022,0.013
C5,-1.795,-0.681,2.665,-1.430,-0.405,0.557
C6,0.035,-2.366,2.111,-1.726,1.289,-2.255
C7,0.718,1.088,-1.119,-1.342,1.613,0.793
C8,-0.211,1.763,-2.214,2.374,1.487,0.537
C9,1.104,2.177,-0.060,-0.733,-0.929,-0.911
C10,2.005,0.608,-1.722,-0.171,-1.041,-1.793
H11,-0.045,-1.210,-2.325,0.753,-0.243,-0.720
H12,-0.840,-2.013,-0.971,-0.020,0.004,-0.361
H13,-1.600,-0.713,-1.865,-1.315,0.435,-0.403
H14,0.190,0.555,1.466,0.215,0.098,0.165
H15,-1.639,-1.770,0.835,-0.329,-0.142,0.010
H16,-2.532,0.028,2.288,0.049,0.142,0.040
H17,-1.201,-0.193,3.416,0.512,0.363,0.152
H18,-2.372,-1.448,3.222,0.312,0.202,-0.429
H19,-0.536,-3.092,2.637,-0.271,-0.738,0.499
H20,0.712,-1.872,2.751,0.955,0.349,0.666
H21,0.518,-2.808,1.229,0.144,0.011,0.526
H22,-1.116,2.191,-1.770,0.114,-0.355,-0.199
H23,-0.388,1.070,-3.013,-0.452,-0.243,-0.344
H24,0.402,2.640,-2.662,-1.041,-1.294,0.616
H25,1.619,2.956,-0.565,0.488,0.794,-0.550
H26,1.793,1.767,0.654,0.126,-0.183,0.550
H27,0.232,2.616,0.410,-0.107,-0.104,0.253
H28,1.786,-0.134,-2.547,0.404,0.582,0.903
H29,2.611,0.135,-0.967,0.295,-0.261,0.195
H30,2.589,1.401,-2.201,-0.214,0.066,0.230

Bond to hydrogen, length, relaxed length, force on H away from its neighbour:
C1–H11 1.059 1.089 1.053
C1–H12 1.091 1.086 -0.173
C1–H13 1.050 1.091 1.436
C3–H14 1.079 1.085 0.251
C4–H15 1.081 1.090 0.255
C5–H16 1.090 1.090 0.045
C5–H17 1.075 1.092 0.554
C5–H18 1.110 1.090 -0.517
C6–H19 1.063 1.092 0.897
C6–H20 1.054 1.092 1.181
C6–H21 1.098 1.089 -0.363
C8–H22 1.095 1.092 -0.314
C8–H23 1.072 1.089 0.488
C8–H24 1.160 1.091 -1.766
C9–H25 1.062 1.091 1.081
C9–H26 1.074 1.090 0.517
C9–H27 1.084 1.090 0.154
C10–H28 1.131 1.089 -1.119
C10–H29 1.077 1.089 0.417
C10–H30 1.095 1.092 -0.167

C=C(C)/C(C[C@@H]1CO1)=N/C

Energy above the relaxed shape: 0.455 eV

atom,x (Å),y (Å),z (Å),Fx (eV/Å),Fy (eV/Å),Fz (eV/Å)
C1,0.763,0.994,-2.165,3.865,2.260,-2.127
C2,-0.278,0.431,-1.687,-5.191,-1.556,0.708
C3,-1.655,0.534,-2.435,1.668,0.274,1.058
C4,-0.370,-0.336,-0.405,4.384,0.824,-1.175
C5,0.955,-0.542,0.332,0.416,0.731,-0.010
C6,1.208,0.637,1.263,0.200,-0.370,-1.888
C7,1.948,0.473,2.473,0.154,-0.503,0.905
O8,0.519,0.640,2.466,-0.535,-0.034,0.932
N9,-1.457,-0.761,-0.040,-3.502,-1.361,1.335
C10,-1.650,-1.493,1.208,-0.510,0.244,-0.236
H11,1.758,0.977,-1.720,-0.331,-0.142,0.144
H12,0.756,1.572,-3.115,-0.275,-0.557,0.760
H13,-2.382,1.011,-1.797,-0.202,0.049,0.237
H14,-1.524,1.135,-3.313,0.045,0.140,-0.536
H15,-2.011,-0.448,-2.667,-0.211,-0.466,-0.206
H16,1.827,-0.607,-0.347,-0.632,0.011,0.099
H17,0.953,-1.453,0.917,-0.072,-0.110,0.114
H18,1.289,1.600,0.786,-0.188,0.219,-0.250
H19,2.472,1.294,2.903,0.358,0.454,0.187
H20,2.286,-0.510,2.760,0.019,-0.150,0.051
H21,-2.422,-2.269,1.047,0.578,0.329,0.081
H22,-0.752,-1.889,1.667,0.139,-0.356,-0.121
H23,-2.041,-0.792,1.944,-0.176,0.070,-0.064

Bond to hydrogen, length, relaxed length, force on H away from its neighbour:
C1–H11 1.090 1.080 -0.241
C1–H12 1.112 1.081 -0.937
C3–H13 1.078 1.089 0.298
C3–H14 1.072 1.088 0.523
C3–H15 1.070 1.088 0.543
C5–H16 1.107 1.089 -0.559
C5–H17 1.083 1.088 0.154
C6–H18 1.078 1.085 0.292
C7–H19 1.065 1.082 0.602
C7–H20 1.078 1.082 0.156
C10–H21 1.106 1.088 -0.646
C10–H22 1.083 1.091 0.194
C10–H23 1.089 1.089 0.065

C=C[C@@H](S)OC/C=C/Oc1ccccc1

Energy above the relaxed shape: 0.498 eV

atom,x (Å),y (Å),z (Å),Fx (eV/Å),Fy (eV/Å),Fz (eV/Å)
C1,1.145,-2.997,-3.680,0.223,0.901,1.379
C2,1.113,-1.650,-3.526,0.191,-1.997,1.641
C3,1.293,-0.899,-2.207,-0.058,-1.158,-0.711
S4,2.046,-1.870,-0.834,0.237,-0.104,-0.558
O5,2.030,0.223,-2.536,-0.004,0.176,-0.146
C6,2.118,1.175,-1.508,-0.050,1.972,-0.110
C7,0.788,1.707,-1.026,1.272,-1.585,1.882
C8,0.425,1.499,0.245,-0.541,-0.456,0.357
O9,-0.769,1.972,0.742,-0.208,0.326,0.110
C10,-1.389,1.294,1.785,1.329,-0.438,-0.932
C11,-2.223,1.994,2.624,0.895,3.009,-1.841
C12,-2.823,1.373,3.645,-1.980,-0.470,2.237
C13,-2.684,0.026,3.893,2.397,-1.001,-2.620
C14,-1.821,-0.728,3.019,-0.906,1.316,0.618
C15,-1.164,-0.061,1.970,-0.102,-1.275,-0.008
H16,1.352,-3.706,-2.842,-0.154,0.874,-0.777
H17,0.938,-3.417,-4.632,-0.098,-0.300,-0.652
H18,0.861,-1.019,-4.332,-0.136,0.624,-0.853
H19,0.300,-0.644,-1.828,0.013,0.119,0.156
H20,3.165,-2.208,-1.533,-0.468,0.140,0.297
H21,2.627,2.034,-1.983,0.129,-0.536,0.267
H22,2.714,0.817,-0.668,-0.032,-0.090,-0.030
H23,0.136,2.192,-1.666,-1.067,0.925,-1.289
H24,0.998,0.918,0.978,0.055,0.301,-0.411
H25,-2.335,3.099,2.444,0.034,-1.349,0.228
H26,-3.506,1.923,4.290,0.255,0.062,-0.134
H27,-3.163,-0.469,4.667,-0.894,-0.649,1.329
H28,-1.721,-1.798,3.141,0.103,0.107,0.020
H29,-0.544,-0.649,1.263,-0.434,0.556,0.552

Bond to hydrogen, length, relaxed length, force on H away from its neighbour:
C1–H16 1.117 1.080 -1.166
C1–H17 1.061 1.079 0.723
C2–H18 1.054 1.083 1.058
C3–H19 1.093 1.095 0.070
S4–H20 1.362 1.340 -0.572
C6–H21 1.106 1.088 -0.472
C6–H22 1.090 1.092 -0.011
C7–H23 1.034 1.083 1.904
C8–H24 1.097 1.085 -0.405
C11–H25 1.125 1.080 -1.365
C12–H26 1.089 1.081 -0.208
C13–H27 1.036 1.080 1.716
C14–H28 1.082 1.081 -0.094
C15–H29 1.109 1.081 -0.889

CC(=O)O/C=C\C=C/c1ccc(Cl)cc1

Energy above the relaxed shape: 10.110 eV

atom,x (Å),y (Å),z (Å),Fx (eV/Å),Fy (eV/Å),Fz (eV/Å)
C1,-2.857,-1.567,-4.477,-0.099,4.236,4.697
C2,-1.563,-0.715,-3.977,-0.068,-1.528,-6.425
O3,-0.842,-0.243,-4.863,-1.254,-0.044,1.872
O4,-1.188,-0.813,-2.722,-3.580,-1.849,0.252
C5,-0.186,-0.103,-2.379,7.259,4.938,3.481
C6,0.233,-0.033,-1.003,-1.896,-1.751,-0.448
C7,-0.708,-0.878,-0.068,4.134,4.142,6.541
C8,-0.561,-0.663,1.556,11.432,16.034,-24.325
C9,0.365,0.239,2.040,0.764,-11.560,7.300
C10,0.624,1.388,1.794,6.668,13.480,-1.403
C11,1.773,2.211,2.527,-3.964,-1.000,-2.496
C12,2.392,1.586,3.596,-0.773,5.199,-3.995
Cl13,3.385,2.654,4.399,1.767,0.678,1.784
C14,2.182,0.314,3.896,-2.266,-3.939,1.361
C15,1.150,-0.389,3.248,-0.239,0.099,-0.876
H16,-2.802,-2.413,-3.854,-0.452,-1.223,0.770
H17,-3.761,-0.847,-4.040,1.863,-2.199,-1.758
H18,-2.817,-1.861,-5.484,-0.017,0.488,-1.221
H19,0.386,0.553,-3.186,-1.497,-1.817,1.671
H20,1.228,0.514,-0.500,-3.101,-1.558,-1.936
H21,-1.509,-1.507,-0.255,-1.076,-1.097,-1.254
H22,-0.936,-1.176,2.004,-13.606,-18.286,16.066
H23,0.337,1.934,0.934,-1.105,0.366,-0.534
H24,1.776,3.312,2.132,0.646,-2.270,1.359
H25,2.655,0.063,4.843,-0.072,-1.057,-0.323
H26,0.873,-1.458,3.505,0.535,1.520,-0.160

Bond to hydrogen, length, relaxed length, force on H away from its neighbour:
C1–H16 1.052 1.086 1.416
C1–H17 1.236 1.090 -3.266
C1–H18 1.050 1.083 1.034
C5–H19 1.187 1.078 -2.862
C6–H20 1.242 1.079 -3.955
C7–H21 1.035 1.082 1.725
C8–H22 0.777 1.085 27.885
C10–H23 1.058 1.082 0.922
C11–H24 1.170 1.079 -2.594
C14–H25 1.088 1.080 -0.069
C15–H26 1.134 1.082 -1.600